Bond dissociation enthalpy by substituent, calculated (isolated molecules, 298.15 K, ±0.6 kcal/mol)

substituent: molecule | product | bond dissociation enthalpy (kcal/mol)
methoxycarbonyl: COC(=O)COc1cccc(C(=O)O)c1 | COC(=O)COc1cc[c]c(C(=O)O)c1 + [H] | 114.4
methoxy: COCOc1cccc(C(=O)O)c1 | COCOc1cc[c]c(C(=O)O)c1 + [H] | 114.7
aminomethyl: NCCOc1cccc(C(=O)O)c1 | NCCOc1cc[c]c(C(=O)O)c1 + [H] | 114.7
hydroxy: O=C(O)c1cccc(OCO)c1 | O=C(O)c1[c]ccc(OCO)c1 + [H] | 114.7
vinyl: C=CCOc1cccc(C(=O)O)c1 | C=CCOc1cc[c]c(C(=O)O)c1 + [H] | 114.7
acetamido: CC(=O)NCOc1cccc(C(=O)O)c1 | CC(=O)NCOc1cc[c]c(C(=O)O)c1 + [H] | 114.7
methylthio: CSCOc1cccc(C(=O)O)c1 | CSCOc1cc[c]c(C(=O)O)c1 + [H] | 114.7
phenyl: O=C(O)c1cccc(OCc2ccccc2)c1 | O=C(O)c1[c]ccc(OCc2ccccc2)c1 + [H] | 114.8
cyclopropyl: O=C(O)c1cccc(OCC2CC2)c1 | O=C(O)c1[c]ccc(OCC2CC2)c1 + [H] | 114.8
ethynyl: C#CCOc1cccc(C(=O)O)c1 | C#CCOc1cc[c]c(C(=O)O)c1 + [H] | 114.8
benzyl: O=C(O)c1cccc(OCCc2ccccc2)c1 | O=C(O)c1[c]ccc(OCCc2ccccc2)c1 + [H] | 114.8
tert-butyl: CC(C)(C)COc1cccc(C(=O)O)c1 | CC(C)(C)COc1cc[c]c(C(=O)O)c1 + [H] | 114.8
isopropyl: CC(C)COc1cccc(C(=O)O)c1 | CC(C)COc1cc[c]c(C(=O)O)c1 + [H] | 114.8
acetoxy: CC(=O)OCOc1cccc(C(=O)O)c1 | CC(=O)OCOc1cc[c]c(C(=O)O)c1 + [H] | 114.8
H: COc1cccc(C(=O)O)c1 | COc1cc[c]c(C(=O)O)c1 + [H] | 114.8
ethyl: CCCOc1cccc(C(=O)O)c1 | CCCOc1cc[c]c(C(=O)O)c1 + [H] | 114.8
fluoro: O=C(O)c1cccc(OCF)c1 | O=C(O)c1[c]ccc(OCF)c1 + [H] | 114.8
methyl: CCOc1cccc(C(=O)O)c1 | CCOc1cc[c]c(C(=O)O)c1 + [H] | 114.8
dimethylamino: CN(C)COc1cccc(C(=O)O)c1 | CN(C)COc1cc[c]c(C(=O)O)c1 + [H] | 114.8
mercapto: O=C(O)c1cccc(OCS)c1 | O=C(O)c1[c]ccc(OCS)c1 + [H] | 114.8
cyano: N#CCOc1cccc(C(=O)O)c1 | N#CCOc1cc[c]c(C(=O)O)c1 + [H] | 114.8
amino: NCOc1cccc(C(=O)O)c1 | NCOc1cc[c]c(C(=O)O)c1 + [H] | 114.8
methylsulfonyl: CS(=O)(=O)COc1cccc(C(=O)O)c1 | CS(=O)(=O)COc1cc[c]c(C(=O)O)c1 + [H] | 114.8
chloro: O=C(O)c1cccc(OCCl)c1 | O=C(O)c1[c]ccc(OCCl)c1 + [H] | 114.8
bromo: O=C(O)c1cccc(OCBr)c1 | O=C(O)c1[c]ccc(OCBr)c1 + [H] | 114.9
carboxy: O=C(O)COc1cccc(C(=O)O)c1 | O=C(O)COc1cc[c]c(C(=O)O)c1 + [H] | 114.9
hydroxymethyl: O=C(O)c1cccc(OCCO)c1 | O=C(O)c1[c]ccc(OCCO)c1 + [H] | 114.9
formyl: O=CCOc1cccc(C(=O)O)c1 | O=CCOc1cc[c]c(C(=O)O)c1 + [H] | 114.9
carbamoyl: NC(=O)COc1cccc(C(=O)O)c1 | NC(=O)COc1cc[c]c(C(=O)O)c1 + [H] | 114.9
acetyl: CC(=O)COc1cccc(C(=O)O)c1 | CC(=O)COc1cc[c]c(C(=O)O)c1 + [H] | 115.0
trifluoromethyl: O=C(O)c1cccc(OCC(F)(F)F)c1 | O=C(O)c1[c]ccc(OCC(F)(F)F)c1 + [H] | 115.0
nitro: O=C(O)c1cccc(OC[N+](=O)[O-])c1 | O=C(O)c1[c]ccc(OC[N+](=O)[O-])c1 + [H] | 115.0